**Effects of one substituent (calculated, gas phase, 298.15 K, ±0.5 kcal/mol)**

**Bond dissociation enthalpy**

{"substituent": "fluoro", "molecule": "O=C1CC(C2CC2)CN1F", "product": "O=C1[CH]C(C2CC2)CN1F + [H]", "bond_dissociation_enthalpy_kcal_per_mol": 94.9}
{"substituent": "hydroxymethyl", "molecule": "O=C1CC(C2CC2)CN1CO", "product": "O=C1[CH]C(C2CC2)CN1CO + [H]", "bond_dissociation_enthalpy_kcal_per_mol": 95.2}
{"substituent": "amino", "molecule": "NN1CC(C2CC2)CC1=O", "product": "NN1CC(C2CC2)[CH]C1=O + [H]", "bond_dissociation_enthalpy_kcal_per_mol": 95.2}
{"substituent": "trifluoromethyl", "molecule": "O=C1CC(C2CC2)CN1C(F)(F)F", "product": "O=C1[CH]C(C2CC2)CN1C(F)(F)F + [H]", "bond_dissociation_enthalpy_kcal_per_mol": 95.3}
{"substituent": "methylsulfonyl", "molecule": "CS(=O)(=O)N1CC(C2CC2)CC1=O", "product": "CS(=O)(=O)N1CC(C2CC2)[CH]C1=O + [H]", "bond_dissociation_enthalpy_kcal_per_mol": 95.3}
{"substituent": "ethynyl", "molecule": "C#CN1CC(C2CC2)CC1=O", "product": "C#CN1CC(C2CC2)[CH]C1=O + [H]", "bond_dissociation_enthalpy_kcal_per_mol": 95.3}
{"substituent": "aminomethyl", "molecule": "NCN1CC(C2CC2)CC1=O", "product": "NCN1CC(C2CC2)[CH]C1=O + [H]", "bond_dissociation_enthalpy_kcal_per_mol": 95.3}
{"substituent": "mercapto", "molecule": "O=C1CC(C2CC2)CN1S", "product": "O=C1[CH]C(C2CC2)CN1S + [H]", "bond_dissociation_enthalpy_kcal_per_mol": 95.4}
{"substituent": "cyclopropyl", "molecule": "O=C1CC(C2CC2)CN1C1CC1", "product": "O=C1[CH]C(C2CC2)CN1C1CC1 + [H]", "bond_dissociation_enthalpy_kcal_per_mol": 95.4}
{"substituent": "bromo", "molecule": "O=C1CC(C2CC2)CN1Br", "product": "O=C1[CH]C(C2CC2)CN1Br + [H]", "bond_dissociation_enthalpy_kcal_per_mol": 95.5}
{"substituent": "acetamido", "molecule": "CC(=O)NN1CC(C2CC2)CC1=O", "product": "CC(=O)NN1CC(C2CC2)[CH]C1=O + [H]", "bond_dissociation_enthalpy_kcal_per_mol": 95.7}
{"substituent": "ethyl", "molecule": "CCN1CC(C2CC2)CC1=O", "product": "CCN1CC(C2CC2)[CH]C1=O + [H]", "bond_dissociation_enthalpy_kcal_per_mol": 95.8}

{"substituent": "carbamoyl", "molecule": "NC(=O)c1ccc(O)[nH]1", "product": "NC(=O)c1[c]cc(O)[nH]1 + [H]", "bond_dissociation_enthalpy_kcal_per_mol": 118.6}
{"substituent": "tert-butyl", "molecule": "CC(C)(C)c1ccc(O)[nH]1", "product": "CC(C)(C)c1[c]cc(O)[nH]1 + [H]", "bond_dissociation_enthalpy_kcal_per_mol": 118.8}
{"substituent": "isopropyl", "molecule": "CC(C)c1ccc(O)[nH]1", "product": "CC(C)c1[c]cc(O)[nH]1 + [H]", "bond_dissociation_enthalpy_kcal_per_mol": 118.9}
{"substituent": "ethyl", "molecule": "CCc1ccc(O)[nH]1", "product": "CCc1[c]cc(O)[nH]1 + [H]", "bond_dissociation_enthalpy_kcal_per_mol": 119.1}
{"substituent": "methyl", "molecule": "Cc1ccc(O)[nH]1", "product": "Cc1[c]cc(O)[nH]1 + [H]", "bond_dissociation_enthalpy_kcal_per_mol": 119.2}
{"substituent": "H", "molecule": "Oc1ccc[nH]1", "product": "Oc1c[c]c[nH]1 + [H]", "bond_dissociation_enthalpy_kcal_per_mol": 119.2}
{"substituent": "cyclopropyl", "molecule": "Oc1ccc(C2CC2)[nH]1", "product": "Oc1c[c]c(C2CC2)[nH]1 + [H]", "bond_dissociation_enthalpy_kcal_per_mol": 119.2}
{"substituent": "hydroxy", "molecule": "Oc1ccc(O)[nH]1", "product": "Oc1[c]cc(O)[nH]1 + [H]", "bond_dissociation_enthalpy_kcal_per_mol": 119.7}
{"substituent": "methoxy", "molecule": "COc1ccc(O)[nH]1", "product": "COc1[c]cc(O)[nH]1 + [H]", "bond_dissociation_enthalpy_kcal_per_mol": 120.0}
{"substituent": "methoxycarbonyl", "molecule": "COC(=O)c1ccc(O)[nH]1", "product": "COC(=O)c1[c]cc(O)[nH]1 + [H]", "bond_dissociation_enthalpy_kcal_per_mol": 120.0}
{"substituent": "cyano", "molecule": "N#Cc1ccc(O)[nH]1", "product": "N#Cc1[c]cc(O)[nH]1 + [H]", "bond_dissociation_enthalpy_kcal_per_mol": 120.4}
{"substituent": "chloro", "molecule": "Oc1ccc(Cl)[nH]1", "product": "Oc1c[c]c(Cl)[nH]1 + [H]", "bond_dissociation_enthalpy_kcal_per_mol": 120.6}

**Exchange of chlorine for hydroxyl with O**

{"substituent": "carboxymethyl", "molecule": "O=C(O)CC(Cl)CCCc1ccccc1", "product": "O=C(O)CC(O)CCCc1ccccc1 + Cl", "reaction_enthalpy_kcal_per_mol": 2.6}
{"substituent": "2-hydroxyethyl", "molecule": "OCCC(Cl)CCCc1ccccc1", "product": "OCCC(O)CCCc1ccccc1 + Cl", "reaction_enthalpy_kcal_per_mol": 4.0}
{"substituent": "allyl", "molecule": "C=CCC(Cl)CCCc1ccccc1", "product": "C=CCC(O)CCCc1ccccc1 + Cl", "reaction_enthalpy_kcal_per_mol": 5.5}
{"substituent": "methyl", "molecule": "CC(Cl)CCCc1ccccc1", "product": "CC(O)CCCc1ccccc1 + Cl", "reaction_enthalpy_kcal_per_mol": 5.8}
{"substituent": "ethyl", "molecule": "CCC(Cl)CCCc1ccccc1", "product": "CCC(O)CCCc1ccccc1 + Cl", "reaction_enthalpy_kcal_per_mol": 6.5}
{"substituent": "H", "molecule": "ClCCCCc1ccccc1", "product": "OCCCCc1ccccc1 + Cl", "reaction_enthalpy_kcal_per_mol": 6.7}